## Proton affinities of CCCC(=O)C(=O)CS (computed, gas phase, 298.15 K, from a machine-learned potential, ±0.5 kcal/mol)

ion formed	atom	proton affinity (kcal/mol)
CCCC(=O)C(=[OH+])CS	O	194.7
CCCC(=[OH+])C(=O)CS	O	188.3
CCCC(=O)C(=O)C[SH2+]	S	188.0